**Calculated proton affinities (gas phase, 298.15 K, from a machine-learned potential, ±0.6 kcal/mol)**

**CC(=O)c1cccc2ccc(C)cc12**

| ion formed | atom | proton affinity (kcal/mol) |
| --- | --- | --- |
| CC(=[OH+])c1cccc2ccc(C)cc12 | O | 211.1 |

**CC(=O)c1cccc2ccc(C3CC3)cc12**

| ion formed | atom | proton affinity (kcal/mol) |
| --- | --- | --- |
| CC(=[OH+])c1cccc2ccc(C3CC3)cc12 | O | 212.7 |

**CC(=O)c1cccc2ccc(CN)cc12**

| ion formed | atom | proton affinity (kcal/mol) |
| --- | --- | --- |
| CC(=O)c1cccc2ccc(C[NH3+])cc12 | N | 224.7 |
| CC(=[OH+])c1cccc2ccc(CN)cc12 | O | 214.0 |

**CC(=O)c1cccc2ccc(CO)cc12**

| ion formed | atom | proton affinity (kcal/mol) |
| --- | --- | --- |
| CC(=[OH+])c1cccc2ccc(CO)cc12 | O | 211.6 |
| CC(=O)c1cccc2ccc(C[OH2+])cc12 | O | 195.5 |

**CC(=O)c1cccc2ccc(N(C)C)cc12**

| ion formed | atom | proton affinity (kcal/mol) |
| --- | --- | --- |
| CC(=O)c1cccc2ccc([NH+](C)C)cc12 | N | 228.7 |
| CC(=[OH+])c1cccc2ccc(N(C)C)cc12 | O | 221.1 |

**CC(=O)c1cccc2ccc(N)cc12**

| ion formed | atom | proton affinity (kcal/mol) |
| --- | --- | --- |
| CC(=[OH+])c1cccc2ccc(N)cc12 | O | 217.2 |
| CC(=O)c1cccc2ccc([NH3+])cc12 | N | 214.3 |

**CC(=O)c1cccc2ccc(O)cc12**

| ion formed | atom | proton affinity (kcal/mol) |
| --- | --- | --- |
| CC(=[OH+])c1cccc2ccc(O)cc12 | O | 210.8 |
| CC(=O)c1cccc2ccc([OH2+])cc12 | O | 182.0 |

**CC(=O)c1cccc2ccc(S)cc12**

| ion formed | atom | proton affinity (kcal/mol) |
| --- | --- | --- |
| CC(=[OH+])c1cccc2ccc(S)cc12 | O | 210.3 |
| CC(=O)c1cccc2ccc([SH2+])cc12 | S | 193.1 |